Computed bond strengths (gas phase, 298.15 K, some bonds left out, ±0.5 kcal/mol)

O=CCC=CCC(=O)OO

bond	radicals formed	bond dissociation enthalpy (kcal/mol)
C-H	O=CCC=[C]CC(=O)OO + [H]	110.8
C-H	O=CC[C]=CCC(=O)OO + [H]	110.3
O-H	[O]OC(=O)CC=CCC=O + [H]	97.3
C-C	[CH]=CCC=O + [CH2]C(=O)OO	97.3
C-C	[CH2]C=O + [CH]=CCC(=O)OO	94.2
C-H	O=[C]CC=CCC(=O)OO + [H]	89.4
C-O	O=[C]CC=CCC=O + [O]O	82.3
C-H	O=CCC=C[CH]C(=O)OO + [H]	81.2
C-H	O=C[CH]C=CCC(=O)OO + [H]	80.3
C-C	[CH]=O + [CH2]C=CCC(=O)OO	68.7
O-O	[O]C(=O)CC=CCC=O + [OH]	46.0

O=CCC=CCC(F)(F)F

bond	radicals formed	bond dissociation enthalpy (kcal/mol)
C-F	O=CCC=CC[C](F)F + [F]	127.9
C-H	O=CCC=[C]CC(F)(F)F + [H]	110.2
C-H	O=CC[C]=CCC(F)(F)F + [H]	109.4
C-C	[CH]=CCC=O + [CH2]C(F)(F)F	104.2
C-C	[CH2]C=O + [CH]=CCC(F)(F)F	94.4
C-H	O=CCC=C[CH]C(F)(F)F + [H]	90.1
C-H	O=[C]CC=CCC(F)(F)F + [H]	89.4
C-C	[CH2]C=CCC=O + F[C](F)F	86.6
C-H	O=C[CH]C=CCC(F)(F)F + [H]	80.4
C-C	[CH]=O + [CH2]C=CCC(F)(F)F	68.7

O=CCC=CCC1CC1

bond	radicals formed	bond dissociation enthalpy (kcal/mol)
C-H	O=CC[C]=CCC1CC1 + [H]	109.4
C-H	O=CCC=CCC1[CH]C1 + [H]	108.9
C-H	O=CCC=[C]CC1CC1 + [H]	108.3
C-H	O=CCC=CC[C]1CC1 + [H]	106.8
C-C	[CH]=CCC=O + [CH2]C1CC1	98.3
C-C	[CH2]C=O + [CH]=CCC1CC1	93.7
C-H	O=[C]CC=CCC1CC1 + [H]	88.8
C-C	[CH2]C=CCC=O + [CH]1CC1	84.0
C-H	O=CCC=C[CH]C1CC1 + [H]	83.4
C-H	O=C[CH]C=CCC1CC1 + [H]	78.4
C-C	[CH]=O + [CH2]C=CCC1CC1	68.5

O=CCC=CCC=O

bond	radicals formed	bond dissociation enthalpy (kcal/mol)
C-H	O=CC[C]=CCC=O + [H]	109.5
C-C	[CH2]C=O + [CH]=CCC=O	94.0
C-H	O=[C]CC=CCC=O + [H]	89.2
C-H	O=C[CH]C=CCC=O + [H]	79.7
C-C	[CH]=O + [CH2]C=CCC=O	68.8

O=CCC=CCS

bond	radicals formed	bond dissociation enthalpy (kcal/mol)
C-H	O=CC[C]=CCS + [H]	109.6
C-H	O=CCC=[C]CS + [H]	108.8
C-C	[CH]=CCC=O + [CH2]S	95.5
C-C	[CH2]C=O + [CH]=CCS	94.1
C-H	O=[C]CC=CCS + [H]	89.2
S-H	O=CCC=CC[S] + [H]	87.7
C-H	O=CCC=C[CH]S + [H]	83.0
C-H	O=C[CH]C=CCS + [H]	79.4
C-C	[CH]=O + [CH2]C=CCS	68.3
C-S	[CH2]C=CCC=O + [SH]	60.7

O=CCC=CC[N+](=O)[O-]

bond	radicals formed	bond dissociation enthalpy (kcal/mol)
C-H	O=CCC=[C]C[N+](=O)[O-] + [H]	111.4
C-H	O=CC[C]=CC[N+](=O)[O-] + [H]	109.2
C-C	[CH]=CCC=O + [CH2][N+](=O)[O-]	101.1
C-C	[CH2]C=O + [CH]=CC[N+](=O)[O-]	94.6
C-H	O=[C]CC=CC[N+](=O)[O-] + [H]	89.6
C-H	O=CCC=C[CH][N+](=O)[O-] + [H]	83.8
C-H	O=C[CH]C=CC[N+](=O)[O-] + [H]	80.8
C-C	[CH]=O + [CH2]C=CC[N+](=O)[O-]	68.5
C-N	[CH2]C=CCC=O + O=[N+][O-]	46.3

O=NOCC=CCBr

bond	radicals formed	bond dissociation enthalpy (kcal/mol)
C-H	O=NOC[C]=CCBr + [H]	110.3
C-H	O=NOCC=[C]CBr + [H]	108.0
C-C	[CH]=CCON=O + [CH2]Br	101.5
C-C	[CH2]ON=O + [CH]=CCBr	98.9
C-H	O=NOCC=C[CH]Br + [H]	85.7
C-H	O=NO[CH]C=CCBr + [H]	81.2
C-Br	[CH2]C=CCON=O + [Br]	56.1
C-O	[O]N=O + [CH2]C=CCBr	43.3
N-O	[N]=O + [O]CC=CCBr	41.6

O=NOCC=CCF

bond	radicals formed	bond dissociation enthalpy (kcal/mol)
C-H	O=NOCC=[C]CF + [H]	111.2
C-H	O=NOC[C]=CCF + [H]	110.7
C-C	[CH]=CCON=O + [CH2]F	103.2
C-C	[CH2]ON=O + [CH]=CCF	99.2
C-F	[CH2]C=CCON=O + [F]	97.6
C-H	O=NOCC=C[CH]F + [H]	84.7
C-H	O=NO[CH]C=CCF + [H]	82.8
C-O	[O]N=O + [CH2]C=CCF	44.9
N-O	[N]=O + [O]CC=CCF	41.3